Computed geometry (gas phase, Å, at the energy minimum)

CN(C)c1cnnn1[C@@H](O)N1CCCCC1, C10H19N5O:

35
CN(C)c1cnnn1[C@@H](O)N1CCCCC1 C10H19N5O
C -2.257 -0.643 -1.570
H 0.131 -0.189 4.313
H 0.602 -2.461 1.783
H 1.950 -2.368 0.628
N -0.899 1.871 2.119
H -2.271 -1.200 -3.661
C -0.025 0.358 3.400
C -1.926 -0.379 -3.033
H 2.981 0.002 3.159
H -2.451 0.521 -3.363
N -0.243 0.563 -0.857
H -3.335 -0.703 -1.420
H -1.911 0.234 0.364
H 2.177 -1.543 3.514
N -0.929 1.371 3.321
H 0.425 -1.548 0.256
H -2.184 1.412 -0.918
C 2.602 -0.917 2.721
N 1.625 -0.597 1.683
H -0.413 1.874 -2.508
C 0.066 0.915 -2.247
O 1.705 1.642 -0.120
C 0.333 1.548 0.040
C -1.695 0.453 -0.680
H -1.829 -1.600 -1.263
H 2.068 0.812 0.234
C -0.426 -0.169 -3.190
C 1.111 -1.820 1.054
C 0.594 0.225 2.179
H 1.140 1.047 -2.336
H 3.428 -1.459 2.263
H -0.091 2.548 -0.105
N 0.021 1.189 1.418
H 0.102 -1.098 -2.962
H -0.177 0.108 -4.214

Rotational constants (GHz): 0.882, 0.378, 0.343

CN(C)c1cnns1, C4H7N3S:

15
CN(C)c1cnns1 C4H7N3S
N 0.720 1.735 2.369
C 0.855 -0.169 -1.414
C -1.214 -1.251 -0.648
H -1.361 -1.515 -1.692
C -0.156 0.466 0.658
N -0.325 -0.108 -0.573
S -1.254 0.309 1.959
H 1.629 -0.820 -0.993
H -2.183 -0.992 -0.223
H 1.267 0.828 -1.546
H -0.818 -2.121 -0.113
H 1.741 1.577 0.538
H 0.565 -0.549 -2.390
N -0.335 1.329 2.972
C 0.871 1.282 1.098

Rotational constants (GHz): 3.556, 1.451, 1.050

CN(C)c1cnsc1/N=C/N(B(O)O)C(=O)c1ncncn1, C10H12BN7O3S:

34
CN(C)c1cnsc1/N=C/N(B(O)O)C(=O)c1ncncn1 C10H12BN7O3S
H -4.012 1.000 -1.573
H 0.639 2.460 1.605
H -3.066 -0.586 -3.158
C 0.927 1.560 1.067
C -0.398 -0.392 -2.535
N -0.722 -2.989 0.834
O 2.767 3.201 2.273
N -3.297 2.427 -0.274
N 0.364 -1.266 2.044
O 4.430 1.517 2.321
N 0.249 0.984 0.160
N 1.292 -2.048 0.003
C -0.601 -2.167 1.873
H -2.338 -2.120 -2.656
C 0.255 -2.879 -0.063
H -1.355 -2.231 2.646
C -3.159 1.341 -1.005
H 3.465 3.736 2.655
C 1.264 -1.251 1.064
H 0.449 0.011 -1.991
H -0.607 0.236 -3.410
B 3.185 1.930 2.036
H -0.140 -1.392 -2.880
S -1.881 2.759 0.496
H -3.478 -1.307 -1.585
N -1.557 -0.486 -1.653
H 0.208 -3.534 -0.924
N 2.170 1.036 1.443
C 2.434 -0.313 1.252
C -1.887 0.697 -0.984
H 4.554 0.597 2.038
C -2.674 -1.148 -2.300
O 3.553 -0.782 1.326
C -1.035 1.398 -0.145

Rotational constants (GHz): 0.366, 0.228, 0.164

CN(C)c1coc(S[C@@H]2CC[C@@H]([Si](C)(C)CS(N)(=O)=O)C2)c1, C14H26N2O3S2Si:

48
CN(C)c1coc(S[C@@H]2CC[C@@H]([Si](C)(C)CS(N)(=O)=O)C2)c1 C14H26N2O3S2Si
H 2.951 1.143 1.596
C -2.983 -0.978 -0.256
C 3.693 -1.596 -1.229
H -1.034 2.680 -1.093
S 4.102 2.051 -0.193
H -4.730 -0.456 3.328
S -1.863 0.723 -2.202
C -5.202 -1.258 2.763
H -4.959 -3.719 1.885
H 2.475 1.078 -2.497
H -4.634 1.198 1.591
C 1.100 0.047 -1.095
H 1.361 -2.574 0.859
H 4.423 0.242 1.211
N 5.109 2.889 0.812
H 1.255 0.086 -3.270
H -4.009 -3.359 0.446
H -6.131 -0.874 2.319
C 1.434 0.762 -2.435
H 2.716 -2.096 1.881
H 0.787 1.777 0.201
C -0.564 1.760 -1.435
C -2.767 0.248 -0.803
Si 2.538 -0.640 -0.127
H 4.142 -0.946 -1.979
C -4.079 0.568 0.922
C -3.844 -0.775 0.875
H -5.686 -2.794 0.553
H 6.052 2.886 0.451
H 3.152 -2.394 -1.741
N -4.280 -1.758 1.766
H -5.452 -2.062 3.451
O 4.905 1.523 -1.254
H 1.067 2.888 -2.223
O 2.985 2.902 -0.472
C 1.902 -1.715 1.261
H 0.486 -0.830 -1.334
H 1.215 -1.165 1.906
C 0.194 1.029 -0.332
H 4.760 3.826 0.959
O -3.425 1.207 -0.096
H -2.559 -1.900 -0.611
C 0.508 1.995 -2.500
H 0.085 2.155 -3.492
H -0.463 0.535 0.383
H 4.499 -2.054 -0.655
C -4.764 -2.968 1.122
C 3.536 0.712 0.783

Rotational constants (GHz): 0.408, 0.104, 0.097

CN(C)c1coc(S[C@@H]2CC[C@H]([Si](C)(C)CS(N)(=O)=O)C2)c1, C14H26N2O3S2Si:

48
CN(C)c1coc(S[C@@H]2CC[C@H]([Si](C)(C)CS(N)(=O)=O)C2)c1 C14H26N2O3S2Si
H 0.601 -0.056 0.632
H -1.333 -3.221 -2.014
C -1.473 -2.229 1.164
C -0.731 4.112 -0.961
H -2.599 -4.466 -1.945
C 0.829 1.899 3.294
O 2.984 1.566 -1.383
O 2.080 3.509 -2.653
C -1.918 1.338 -0.391
C 0.753 2.152 0.896
N 2.573 1.370 -3.824
H -2.796 -2.968 -1.041
C -0.888 -3.456 0.698
H 1.672 2.712 0.700
C 0.896 0.484 2.718
H -0.273 -5.978 0.309
C -2.072 -3.711 -1.365
H 0.183 4.669 -1.165
H -0.945 2.508 2.238
S -0.719 -0.303 3.077
C 1.153 0.684 1.217
H 2.207 0.530 0.993
H 2.751 2.065 -4.535
H 1.849 2.266 3.426
H 0.563 0.452 -1.992
H 0.278 3.775 2.302
H -2.406 -1.783 0.870
C 0.130 2.701 2.197
H -1.235 4.570 -0.109
H 0.329 -5.078 -1.101
C -0.574 -5.432 -0.583
Si -0.348 2.327 -0.600
C -0.611 -1.719 2.085
H -1.107 -6.115 -1.241
H -1.386 4.210 -1.828
H 3.370 0.769 -3.674
H 1.089 -4.301 1.339
C 0.301 -3.573 1.356
H -1.697 0.292 -0.174
O 0.469 -2.530 2.230
H -2.519 1.726 0.432
H 1.658 -0.129 3.191
C 0.504 1.535 -2.114
H 0.326 1.943 4.261
H -0.072 1.753 -3.014
S 2.136 2.100 -2.406
N -1.457 -4.346 -0.213
H -2.524 1.380 -1.298

Rotational constants (GHz): 0.278, 0.145, 0.116

CN(C)c1conc1S(N)(=O)=O, C5H9N3O3S:

21
CN(C)c1conc1S(N)(=O)=O C5H9N3O3S
N 1.015 -1.651 -1.346
H -1.447 2.465 -1.286
H 0.395 1.068 1.695
N -1.020 0.946 0.142
C -0.398 -0.087 -2.024
C -0.313 0.074 -0.672
C -1.953 1.776 -0.595
H -2.635 1.145 -1.164
H -2.534 2.362 0.112
H 2.717 -2.844 0.408
N 1.933 -2.875 1.044
H -0.907 2.248 1.753
O 0.376 -1.116 -2.436
H 1.261 -3.590 0.803
C 0.611 -0.959 -0.310
S 1.250 -1.425 1.273
O 0.127 -1.603 2.127
H -0.961 0.412 -2.790
H 0.416 2.449 0.583
O 2.293 -0.512 1.591
C -0.226 1.719 1.090

Rotational constants (GHz): 1.281, 0.737, 0.531